## Geometry and vibrations, computed (gas phase, Å, at the energy minimum)

### C[Si](C)(C)/C=C/C=C/C1CC1, C10H18Si

29
C[Si](C)(C)/C=C/C=C/C1CC1
C 0.851 -3.731 0.550
Si 1.164 -2.050 1.305
C 2.864 -1.444 0.820
C 1.049 -2.188 3.166
C -0.114 -0.846 0.696
C 0.168 0.286 0.022
C -0.827 1.237 -0.445
C -0.513 2.366 -1.098
C -1.476 3.359 -1.619
C -2.021 3.202 -3.021
C -2.921 3.018 -1.830
H -0.148 -4.093 0.795
H 1.571 -4.463 0.920
H 0.935 -3.695 -0.537
H 2.962 -1.356 -0.263
H 3.080 -0.470 1.260
H 3.629 -2.140 1.167
H 1.764 -2.918 3.549
H 1.257 -1.229 3.643
H 0.053 -2.505 3.477
H -1.168 -1.045 0.888
H 1.202 0.538 -0.199
H -1.865 1.003 -0.234
H 0.536 2.582 -1.276
H -1.270 4.381 -1.330
H -1.728 2.313 -3.558
H -2.139 4.091 -3.621
H -3.242 2.013 -1.605
H -3.651 3.785 -1.624

Harmonic vibrations (cm^-1): 29, 45, 66, 73, 138, 153, 154, 170, 177, 179, 195, 206, 215, 265, 317, 352, 401, 441, 570, 624, 676, 700, 701, 735, 746, 780, 787, 802, 828, 842, 861, 865, 881, 890, 922, 972, 1023, 1031, 1050, 1080, 1108, 1133, 1158, 1204, 1217, 1232, 1286, 1286, 1294, 1312, 1321, 1344, 1411, 1458, 1461, 1462, 1471, 1471, 1472, 1479, 1515, 1626, 1695, 3026, 3026, 3027, 3091, 3107, 3108, 3110, 3112, 3113, 3114, 3126, 3130, 3146, 3151, 3154, 3158, 3234, 3247
Zero-point energy: 6.790 eV
Entropy at 298.15 K (vibrations below 60 cm^-1 counted as 60): 513.7 J/(mol K)
Rotational constants (GHz): 2.375, 0.289, 0.286

### C[Si](C)(C)/C=C/C=C\CC#N, C9H15NSi

26
C[Si](C)(C)/C=C/C=C\CC#N
C 3.073 -0.383 1.233
Si 1.704 -1.002 0.123
C 0.500 -2.042 1.102
C 2.438 -2.006 -1.270
C 0.799 0.461 -0.595
C -0.515 0.703 -0.426
C -1.193 1.860 -0.989
C -2.494 2.166 -0.874
C -3.528 1.345 -0.154
C -4.156 2.103 0.932
N -4.648 2.712 1.782
H 3.760 0.263 0.685
H 2.672 0.189 2.070
H 3.651 -1.215 1.638
H -0.309 -2.415 0.473
H 0.059 -1.475 1.923
H 1.008 -2.906 1.532
H 2.995 -2.861 -0.884
H 3.125 -1.404 -1.867
H 1.661 -2.383 -1.935
H 1.351 1.186 -1.193
H -1.104 0.009 0.164
H -0.566 2.541 -1.554
H -2.859 3.074 -1.335
H -4.317 1.047 -0.846
H -3.106 0.435 0.265

Harmonic vibrations (cm^-1): 18, 24, 69, 79, 137, 153, 160, 166, 173, 179, 195, 208, 217, 276, 322, 353, 354, 416, 546, 572, 630, 677, 702, 703, 722, 748, 772, 790, 850, 866, 866, 889, 927, 950, 984, 1000, 1024, 1124, 1211, 1252, 1287, 1288, 1291, 1296, 1316, 1350, 1431, 1458, 1460, 1462, 1470, 1471, 1473, 1479, 1619, 1694, 2297, 3027, 3028, 3028, 3058, 3094, 3109, 3110, 3111, 3112, 3114, 3115, 3124, 3149, 3157, 3184
Zero-point energy: 5.825 eV
Entropy at 298.15 K (vibrations below 60 cm^-1 counted as 60): 512.5 J/(mol K)
Rotational constants (GHz): 1.885, 0.329, 0.314

### C[Si](C)(C)/C=C\C=C/CC#N, C9H15NSi

26
C[Si](C)(C)/C=C\C=C/CC#N
C -1.140 -0.885 2.229
Si -1.546 -1.006 0.408
C -2.572 -2.535 0.101
C -2.509 0.500 -0.138
C 0.020 -1.203 -0.605
C 1.062 -0.353 -0.715
C 1.149 0.929 -0.035
C 2.164 1.804 -0.100
C 3.434 1.622 -0.884
C 3.672 2.753 -1.786
N 3.851 3.654 -2.487
H -0.607 -1.776 2.564
H -2.054 -0.800 2.818
H -0.515 -0.021 2.455
H -2.812 -2.639 -0.958
H -2.041 -3.435 0.414
H -3.512 -2.494 0.653
H -3.440 0.577 0.426
H -2.764 0.432 -1.197
H -1.953 1.426 0.009
H 0.108 -2.122 -1.180
H 1.895 -0.631 -1.352
H 0.307 1.204 0.589
H 2.091 2.730 0.455
H 4.288 1.558 -0.207
H 3.423 0.710 -1.476

Harmonic vibrations (cm^-1): 18, 32, 52, 85, 137, 148, 158, 159, 170, 177, 188, 212, 229, 247, 325, 353, 437, 461, 538, 601, 651, 678, 690, 700, 703, 709, 780, 784, 805, 865, 866, 878, 928, 948, 985, 991, 1020, 1100, 1222, 1246, 1288, 1291, 1291, 1299, 1319, 1387, 1448, 1457, 1460, 1460, 1470, 1471, 1471, 1478, 1602, 1691, 2299, 3028, 3028, 3029, 3055, 3109, 3110, 3111, 3111, 3113, 3116, 3118, 3127, 3150, 3167, 3187
Zero-point energy: 5.828 eV
Entropy at 298.15 K (vibrations below 60 cm^-1 counted as 60): 511.9 J/(mol K)
Rotational constants (GHz): 2.288, 0.327, 0.327

### C[Si](C)(C)/C=C/C=C\CC(=O)O, C9H16O2Si

28
C[Si](C)(C)/C=C/C=C\CC(=O)O
C -0.746 -2.171 1.200
Si 0.643 -2.320 -0.039
C 0.186 -3.555 -1.365
C 2.202 -2.892 0.819
C 0.948 -0.661 -0.824
C 0.267 0.463 -0.526
C 0.519 1.750 -1.154
C -0.139 2.893 -0.905
C -1.266 3.048 0.067
C -1.345 4.438 0.641
O -0.720 5.397 0.275
O -2.252 4.499 1.639
H -0.498 -1.464 1.994
H -0.942 -3.137 1.668
H -1.671 -1.838 0.727
H 0.030 -4.546 -0.936
H -0.730 -3.261 -1.878
H 0.976 -3.638 -2.113
H 3.035 -2.959 0.118
H 2.062 -3.879 1.263
H 2.489 -2.202 1.613
H 1.725 -0.567 -1.583
H -0.522 0.418 0.218
H 1.311 1.769 -1.893
H 0.141 3.789 -1.442
H -2.230 2.865 -0.418
H -1.211 2.345 0.896
H -2.262 5.416 1.939

Harmonic vibrations (cm^-1): 13, 22, 40, 54, 86, 135, 145, 152, 170, 174, 177, 192, 204, 227, 276, 298, 356, 420, 470, 516, 569, 624, 644, 665, 676, 700, 702, 716, 751, 770, 792, 850, 865, 865, 889, 909, 957, 990, 1014, 1027, 1127, 1160, 1215, 1237, 1282, 1287, 1287, 1295, 1297, 1342, 1397, 1441, 1453, 1458, 1460, 1462, 1470, 1471, 1479, 1619, 1692, 1823, 3027, 3027, 3027, 3030, 3093, 3106, 3108, 3109, 3110, 3111, 3114, 3115, 3143, 3157, 3192, 3774
Zero-point energy: 6.267 eV
Entropy at 298.15 K (vibrations below 60 cm^-1 counted as 60): 538.8 J/(mol K)
Rotational constants (GHz): 1.774, 0.247, 0.235